## Reaction enthalpies from bond strengths (computed, gas phase, 298.15 K, bond dissociation enthalpies in kJ/mol, ±2 kJ/mol)

CC(=O)C1CCN(Cl)CC1 + BrBr → CC(=O)Br + ClN1CCC(Br)CC1; broken C-C in CC(=O)C1CCN(Cl)CC1 339, Br-Br in BrBr 192; formed C-Br in CC(=O)Br 290, C-Br in ClN1CCC(Br)CC1 299; ΔH 531 - 589 = -58 kJ/mol

CC(=O)C1CCN([N+](=O)[O-])CC1 + C → CC1CCN([N+](=O)[O-])CC1 + CC=O; broken C-C in CC(=O)C1CCN([N+](=O)[O-])CC1 339, C-H in C 438; formed C-C in CC1CCN([N+](=O)[O-])CC1 374, C-H in CC=O 373; ΔH 777 - 747 = 30 kJ/mol